Calculated conformers (isolated molecules, atoms numbered as in the SMILES, hydrogens last, ±0.1 kcal/mol):

CC(=O)[C@@H]1CCCS[C@@H]1C(C)=O

conformer,shape,ΔE (kcal/mol)
1,C1-C2-C4-C5 -47°; S8-C9-C10-C11 89°; C2 on C4 equatorial; C10 on C9 axial,0.00
2,C1-C2-C4-C5 -167°; S8-C9-C10-C11 -58°; C2 on C4 equatorial; C10 on C9 axial,5.19
3,C1-C2-C4-C5 -92°; S8-C9-C10-C11 43°; C2 on C4 axial; C10 on C9 equatorial,5.44

CP(C)[C@H](C[N+](=O)[O-])Oc1nnnc2nnsc12

conformer,shape,ΔE (kcal/mol)
1,C1-P2-C4-C5 70°; P2-C4-C5-N6 176°; C4-C5-N6-O7 -27°; P2-C4-O9-C10 -106°; C4-O9-C10-N11 9°,0.00
2,C1-P2-C4-C5 85°; P2-C4-C5-N6 -69°; C4-C5-N6-O7 -82°; P2-C4-O9-C10 -160°; C4-O9-C10-N11 6°,0.78
3,C1-P2-C4-C5 -77°; P2-C4-C5-N6 -179°; C4-C5-N6-O7 155°; P2-C4-O9-C10 -110°; C4-O9-C10-N11 10°,1.49
4,C1-P2-C4-C5 -80°; P2-C4-C5-N6 175°; C4-C5-N6-O7 -41°; P2-C4-O9-C10 -78°; C4-O9-C10-N11 -2°,1.73

COCC/C=C/Cl

conformer,shape,ΔE (kcal/mol)
1,C1-O2-C3-C4 178°; O2-C3-C4-C5 -63°; C3-C4-C5-C6 -121°,0.00
2,C1-O2-C3-C4 -180°; O2-C3-C4-C5 -178°; C3-C4-C5-C6 -117°,0.29
3,C1-O2-C3-C4 -177°; O2-C3-C4-C5 67°; C3-C4-C5-C6 -114°,0.54
4,C1-O2-C3-C4 -178°; O2-C3-C4-C5 -69°; C3-C4-C5-C6 9°,0.88
5,C1-O2-C3-C4 -180°; O2-C3-C4-C5 -180°; C3-C4-C5-C6 0°,1.03